Calculated tautomers (gas phase, 298.15 K, from a machine-learned potential, ±0.018 eV)

{"tautomer_a": "COCC1CC(=N)C1", "tautomer_b": "COCC1C=C(N)C1", "delta_h_a_to_b_ev": 0.205, "delta_g_a_to_b_ev": 0.199, "b_at_equilibrium": "<1"}
{"tautomer_a": "OCCOC(O)=CF", "tautomer_b": "O=C(CF)OCCO", "delta_h_a_to_b_ev": -1.198, "delta_g_a_to_b_ev": -1.239, "b_at_equilibrium": ">99"}
{"tautomer_a": "O=CCC(=O)CC1CC1", "tautomer_b": "O=C(C=CO)CC1CC1", "delta_h_a_to_b_ev": -0.188, "delta_g_a_to_b_ev": -0.138, "b_at_equilibrium": ">99"}
{"tautomer_a": "O=CC=C(O)CC1CC1", "tautomer_b": "O=C(C=CO)CC1CC1", "delta_h_a_to_b_ev": 0.004, "delta_g_a_to_b_ev": -0.007, "b_at_equilibrium": 57}
{"tautomer_a": "OC=CC(O)=CC1CC1", "tautomer_b": "O=C(C=CO)CC1CC1", "delta_h_a_to_b_ev": -0.593, "delta_g_a_to_b_ev": -0.597, "b_at_equilibrium": ">99"}
{"tautomer_a": "O=CCC(O)=CC1CC1", "tautomer_b": "O=C(C=CO)CC1CC1", "delta_h_a_to_b_ev": -0.535, "delta_g_a_to_b_ev": -0.493, "b_at_equilibrium": ">99"}